**Dissociation curves, calculated (gas phase, molecules kept rigid in the shapes that they have in contact, zero with the same shapes far apart, from a machine-learned potential, ±0.1 kcal/mol)**

**C=C(O)CCO and ethanol, CCO, H···O**

{"distance_angstrom": 1.43, "energy_kcal_per_mol": -2.3}
{"distance_angstrom": 1.63, "energy_kcal_per_mol": -7.1}
{"distance_angstrom": 1.83, "energy_kcal_per_mol": -8.1}
{"distance_angstrom": 2.03, "energy_kcal_per_mol": -7.6}
{"distance_angstrom": 2.23, "energy_kcal_per_mol": -6.6}
{"distance_angstrom": 2.53, "energy_kcal_per_mol": -5.0}
{"distance_angstrom": 2.83, "energy_kcal_per_mol": -3.7}
{"distance_angstrom": 3.33, "energy_kcal_per_mol": -2.3}
{"distance_angstrom": 3.83, "energy_kcal_per_mol": -1.5}
{"distance_angstrom": 4.83, "energy_kcal_per_mol": -0.7}
{"distance_angstrom": 5.83, "energy_kcal_per_mol": -0.4}
{"distance_angstrom": 7.83, "energy_kcal_per_mol": -0.2}

**CC#C[C@@H](O)S and bromomethane, CBr, H···Br**

{"distance_angstrom": 2.17, "energy_kcal_per_mol": -2.4}
{"distance_angstrom": 2.37, "energy_kcal_per_mol": -4.8}
{"distance_angstrom": 2.57, "energy_kcal_per_mol": -5.3}
{"distance_angstrom": 2.77, "energy_kcal_per_mol": -5.0}
{"distance_angstrom": 2.97, "energy_kcal_per_mol": -4.4}
{"distance_angstrom": 3.27, "energy_kcal_per_mol": -3.4}
{"distance_angstrom": 3.57, "energy_kcal_per_mol": -2.5}
{"distance_angstrom": 4.07, "energy_kcal_per_mol": -1.5}
{"distance_angstrom": 4.57, "energy_kcal_per_mol": -1.0}
{"distance_angstrom": 5.57, "energy_kcal_per_mol": -0.4}
{"distance_angstrom": 6.57, "energy_kcal_per_mol": -0.2}
{"distance_angstrom": 8.57, "energy_kcal_per_mol": -0.1}